# Electron affinities of radicals (computed, gas phase, 298.15 K, from a machine-learned potential, ±0.02 eV)

radical	anion	electron affinity (eV)
[O]Cc1ccc(C=O)[nH]1	O=Cc1ccc(C[O-])[nH]1	2.729
O=CC1=CC=C(CO)[N]1	O=Cc1ccc(CO)[n-]1	3.107
O=CC1=CC=C(Cc2ccccc2)[N]1	O=Cc1ccc(Cc2ccccc2)[n-]1	2.950
O=CC1=CC=C(F)[N]1	O=Cc1ccc(F)[n-]1	3.034
[O]c1ccc(C=O)[nH]1	O=Cc1ccc([O-])[nH]1	2.457
O=CC1=CC=C(O)[N]1	O=Cc1ccc(O)[n-]1	2.621
O=CC1=CC=C([N+](=O)[O-])[N]1	O=Cc1ccc([N+](=O)[O-])[n-]1	3.975
O=[N+]([O-])C1=CC=C(Br)[N]1	O=[N+]([O-])c1ccc(Br)[n-]1	3.596
O=[N+]([O-])C1=CC=C(C(F)(F)F)[N]1	O=[N+]([O-])c1ccc(C(F)(F)F)[n-]1	4.003
O=[N+]([O-])C1=CC=C(C2CO2)[N]1	O=[N+]([O-])c1ccc(C2CO2)[n-]1	3.401
O=[N+]([O-])C1=CC=C(F)[N]1	O=[N+]([O-])c1ccc(F)[n-]1	3.440
[O]c1ccc([N+](=O)[O-])[nH]1	O=[N+]([O-])c1ccc([O-])[nH]1	2.864
O=[N+]([O-])C1=CC=C(O)[N]1	O=[N+]([O-])c1ccc(O)[n-]1	3.007
O=[N+]([O-])c1ccc([S])[nH]1	O=[N+]([O-])c1ccc([S-])[nH]1	2.984
O=[N+]([O-])C1=CC=C(S)[N]1	O=[N+]([O-])c1ccc(S)[n-]1	3.188